## Isomers (computed, isolated molecules, 298.15 K)

### C13H23F2N7O (±0.3 kcal/mol)

isomer: ΔH relative to the lowest isomer listed (kcal/mol)
CN(N[C@@H](O)[C@@]1(N(C)C)CCCNC1)c1nnncc1C(F)F: 0.5
CN(N[C@@H](O)[C@]1(N(C)C)CCCNC1)c1nnncc1C(F)F: 0.0

### C11H16F2N4O3S (±0.9 kcal/mol)

C[C@@H]1CC[C@@H](N(C(=O)c2nnsn2)[C@H](O)CO)[C@@H]1C(F)F: 44.9
CC(=O)N[C@@H](CN)C(=O)N[C@H](Cc1cscn1)OC(F)F: 0.0